Conformers, calculated (gas phase, atoms numbered as in the SMILES, hydrogens last, ±0.4 kJ/mol):

c1coc(COCOC[C@H]2CO2)c1:

conformer: shape | ΔE (kJ/mol)
- 1: O3-C4-C5-O6 -69°; C4-C5-O6-C7 -93°; C5-O6-C7-O8 67°; O6-C7-O8-C9 65°; C7-O8-C9-C10 172° | 0.0
- 2: O3-C4-C5-O6 70°; C4-C5-O6-C7 66°; C5-O6-C7-O8 64°; O6-C7-O8-C9 67°; C7-O8-C9-C10 176° | 0.1
- 3: O3-C4-C5-O6 -71°; C4-C5-O6-C7 -68°; C5-O6-C7-O8 -65°; O6-C7-O8-C9 -67°; C7-O8-C9-C10 174° | 1.0
- 4: O3-C4-C5-O6 -111°; C4-C5-O6-C7 80°; C5-O6-C7-O8 -65°; O6-C7-O8-C9 -69°; C7-O8-C9-C10 -96° | 3.6
- 5: O3-C4-C5-O6 72°; C4-C5-O6-C7 -175°; C5-O6-C7-O8 -66°; O6-C7-O8-C9 -65°; C7-O8-C9-C10 -168° | 4.0

c1coc(COCOCc2ccncc2)c1:

- 1: O3-C4-C5-O6 71°; C4-C5-O6-C7 -178°; C5-O6-C7-O8 -69°; O6-C7-O8-C9 -63°; C7-O8-C9-C10 91° | 0.0
- 2: O3-C4-C5-O6 -56°; C4-C5-O6-C7 -74°; C5-O6-C7-O8 71°; O6-C7-O8-C9 64°; C7-O8-C9-C10 -162° | 0.6
- 3: O3-C4-C5-O6 109°; C4-C5-O6-C7 -84°; C5-O6-C7-O8 66°; O6-C7-O8-C9 65°; C7-O8-C9-C10 -166° | 2.3
- 4: O3-C4-C5-O6 71°; C4-C5-O6-C7 -163°; C5-O6-C7-O8 66°; O6-C7-O8-C9 59°; C7-O8-C9-C10 65° | 3.9
- 5: O3-C4-C5-O6 -83°; C4-C5-O6-C7 81°; C5-O6-C7-O8 70°; O6-C7-O8-C9 59°; C7-O8-C9-C10 -94° | 5.7

c1csc(COCOCC2CC2)c1:

- 1: S3-C4-C5-O6 -69°; C4-C5-O6-C7 -61°; C5-O6-C7-O8 -60°; O6-C7-O8-C9 -62°; C7-O8-C9-C10 -65° | 0.0
- 2: S3-C4-C5-O6 -66°; C4-C5-O6-C7 -62°; C5-O6-C7-O8 -62°; O6-C7-O8-C9 -70°; C7-O8-C9-C10 86° | 1.0
- 3: S3-C4-C5-O6 -54°; C4-C5-O6-C7 -179°; C5-O6-C7-O8 64°; O6-C7-O8-C9 68°; C7-O8-C9-C10 -85° | 2.7
- 4: S3-C4-C5-O6 143°; C4-C5-O6-C7 -179°; C5-O6-C7-O8 65°; O6-C7-O8-C9 68°; C7-O8-C9-C10 -175° | 6.7
- 5: S3-C4-C5-O6 -171°; C4-C5-O6-C7 163°; C5-O6-C7-O8 -65°; O6-C7-O8-C9 -66°; C7-O8-C9-C10 168° | 7.3

c1csc(COCOCc2cccs2)c1:

- 1: S3-C4-C5-O6 -71°; C4-C5-O6-C7 -97°; C5-O6-C7-O8 63°; O6-C7-O8-C9 65°; C7-O8-C9-C10 173° | 0.0
- 2: S3-C4-C5-O6 70°; C4-C5-O6-C7 60°; C5-O6-C7-O8 60°; O6-C7-O8-C9 68°; C7-O8-C9-C10 -168° | 1.2
- 3: S3-C4-C5-O6 -69°; C4-C5-O6-C7 -78°; C5-O6-C7-O8 162°; O6-C7-O8-C9 -72°; C7-O8-C9-C10 -68° | 3.2
- 4: S3-C4-C5-O6 -160°; C4-C5-O6-C7 175°; C5-O6-C7-O8 -65°; O6-C7-O8-C9 -61°; C7-O8-C9-C10 94° | 3.3
- 5: S3-C4-C5-O6 -71°; C4-C5-O6-C7 -95°; C5-O6-C7-O8 61°; O6-C7-O8-C9 65°; C7-O8-C9-C10 -172° | 3.3